Electron affinities of radicals (computed, isolated molecules, 298.15 K, ±3 kJ/mol)

| radical | anion | electron affinity (kJ/mol) |
| --- | --- | --- |
| [O]P(=O)(O)Oc1cccc(C2CCC2)c1 | O=P([O-])(O)Oc1cccc(C2CCC2)c1 | 444.1 |